# Tautomers, calculated (gas phase, 298.15 K, ±0.5 kcal/mol)

tautomer A: tautomer B | ΔH (A to B) (kcal/mol) | ΔG (A to B) (kcal/mol)
- CC#CCOC(S)=CC(N)=O: CC#CCOC(=S)CC(N)=O | -7.1 | -7.5
- CC#CCOC(=S)CC(=N)O: CC#CCOC(=S)CC(N)=O | -11.7 | -12.1
- CC#CCOC(S)=CC(=N)O: CC#CCOC(=S)CC(N)=O | -23.1 | -23.5
- CC#CCOC(=S)C=C(N)O: CC#CCOC(=S)CC(N)=O | -3.5 | -4.1
- COC(=O)C(O)=C(O)OC: COC(=O)C(O)C(=O)OC | -13.5 | -14.1
- COC(=O)C(=O)C(O)OC: COC(=O)C(O)C(=O)OC | -18.1 | -18.0
- O=C1C=CC=C(OP(=O)(O)O)C1: O=P(O)(O)Oc1cccc(O)c1 | -17.0 | -16.3